# Conformers (calculated, isolated molecules, atoms numbered as in the SMILES, hydrogens last, machine-learned potential, ±0.004 eV)

## NC/C(=N\O)C(F)F

conformer: shape | relative energy (eV)
1: H9-N1-C2-C3 -60°; N1-C2-C3-N4 -71°; C3-N4-O5-H13 -178°; C2-C3-C6-F7 61° | 0.000
2: H9-N1-C2-C3 -68°; N1-C2-C3-N4 -45°; C3-N4-O5-H13 19°; C2-C3-C6-F7 -62°; hydrogen bond O5-H···N1 1.82 Å | 0.043
3: H9-N1-C2-C3 -71°; N1-C2-C3-N4 68°; C3-N4-O5-H13 179°; C2-C3-C6-F7 -61° | 0.061
4: H9-N1-C2-C3 71°; N1-C2-C3-N4 90°; C3-N4-O5-H13 179°; C2-C3-C6-F7 52° | 0.095
5: H9-N1-C2-C3 -59°; N1-C2-C3-N4 -75°; C3-N4-O5-H13 -179°; C2-C3-C6-F7 -51° | 0.139

## C=C(C)C(=C)CO/C=C/c1ccc(N)cc1

1: C1-C2-C4-C5 -179°; C2-C4-C6-O7 179°; C4-C6-O7-C8 -179°; C6-O7-C8-C9 -1°; C8-C9-C10-C11 -24° | 0.000
2: C1-C2-C4-C5 180°; C2-C4-C6-O7 69°; C4-C6-O7-C8 -179°; C6-O7-C8-C9 1°; C8-C9-C10-C11 25° | 0.011
3: C1-C2-C4-C5 174°; C2-C4-C6-O7 -55°; C4-C6-O7-C8 -76°; C6-O7-C8-C9 3°; C8-C9-C10-C11 -153° | 0.044
4: C1-C2-C4-C5 -180°; C2-C4-C6-O7 -63°; C4-C6-O7-C8 -65°; C6-O7-C8-C9 -170°; C8-C9-C10-C11 -159° | 0.051
5: C1-C2-C4-C5 -179°; C2-C4-C6-O7 -64°; C4-C6-O7-C8 -65°; C6-O7-C8-C9 170°; C8-C9-C10-C11 17° | 0.053

## N#CC[C@H]1C(=O)N[C@H]1[C@H]1CO1

1: C2-C3-C4-C5 -170°; N7-C8-C9-C10 -25° | 0.000
2: C2-C3-C4-C5 -47°; N7-C8-C9-C10 -163° | 0.096
3: C2-C3-C4-C5 81°; N7-C8-C9-C10 -23° | 0.130
4: C2-C3-C4-C5 82°; N7-C8-C9-C10 -156° | 0.148

## N#CC[C@H]1C(=O)N[C@H]1[C@@H]1CO1

1: C2-C3-C4-C5 -169°; N7-C8-C9-C10 23° | 0.000
2: C2-C3-C4-C5 -46°; N7-C8-C9-C10 16° | 0.063
3: C2-C3-C4-C5 -42°; N7-C8-C9-C10 -118° | 0.071
4: C2-C3-C4-C5 178°; N7-C8-C9-C10 -107° | 0.108